**Computed conformers (gas phase, atoms numbered as in the SMILES, hydrogens last, ±0.4 kJ/mol)**

CC[C@@]1(N)C[C@@H](C)C[C@@H]1/C=C/[C@@]1(C(C)=O)CNC[C@@H](C(=O)O)C1:

conformer: shape, ΔE (kJ/mol)
- 1: C1-C2-C3-N4 -62°; C2-C3-N4-H29 68°; C8-C9-C10-C11 128°; C10-C11-C12-C13 -30°; C11-C12-C13-C14 -69°; C11 on C12 equatorial; C13 on C12 axial; C20 on C19 equatorial, 0.00
- 2: C1-C2-C3-N4 -63°; C2-C3-N4-H29 -63°; C8-C9-C10-C11 127°; C10-C11-C12-C13 -38°; C11-C12-C13-C14 -69°; C11 on C12 equatorial; C13 on C12 axial; C20 on C19 equatorial, 2.47
- 3: C1-C2-C3-N4 178°; C2-C3-N4-H29 -60°; C8-C9-C10-C11 130°; C10-C11-C12-C13 111°; C11-C12-C13-C14 68°; C11 on C12 equatorial; C13 on C12 axial; C20 on C19 equatorial, 13.81
- 4: C1-C2-C3-N4 -55°; C2-C3-N4-H29 60°; C8-C9-C10-C11 125°; C10-C11-C12-C13 -103°; C11-C12-C13-C14 76°; C11 on C12 equatorial; C13 on C12 axial; C20 on C19 equatorial, 18.27

CC[C@@]1(N)C[C@@H](C)C[C@H]1/C=C/[C@]1(C(C)=O)CNC[C@H](C(=O)O)C1:

- 1: C1-C2-C3-N4 60°; C2-C3-N4-H29 58°; C8-C9-C10-C11 -121°; C10-C11-C12-C13 -108°; C11-C12-C13-C14 -68°; C11 on C12 equatorial; C13 on C12 axial; C20 on C19 equatorial, 0.00
- 2: C1-C2-C3-N4 -61°; C2-C3-N4-H29 177°; C8-C9-C10-C11 -122°; C10-C11-C12-C13 49°; C11-C12-C13-C14 83°; C11 on C12 equatorial; C13 on C12 axial; C20 on C19 equatorial, 7.51
- 3: C1-C2-C3-N4 -59°; C2-C3-N4-H29 -63°; C8-C9-C10-C11 15°; C10-C11-C12-C13 101°; C11-C12-C13-C14 67°; C11 on C12 equatorial; C13 on C12 axial; C20 on C19 equatorial, 9.85
- 4: C1-C2-C3-N4 -154°; C2-C3-N4-H29 -53°; C8-C9-C10-C11 -127°; C10-C11-C12-C13 -118°; C11-C12-C13-C14 73°; C11 on C12 equatorial; C13 on C12 axial; C20 on C19 equatorial, 9.97
- 5: C1-C2-C3-N4 -180°; C2-C3-N4-H29 54°; C8-C9-C10-C11 -128°; C10-C11-C12-C13 99°; C11-C12-C13-C14 83°; C11 on C12 equatorial; C13 on C12 axial; C20 on C19 equatorial, 11.72

CC[C@@]1(N)C[C@@H](C)C[C@H]1/C=C\[C@@]1(C(C)=O)CNC[C@H](C(=O)O)C1:

- 1: C1-C2-C3-N4 50°; C2-C3-N4-H29 -67°; C8-C9-C10-C11 -114°; C10-C11-C12-C13 60°; C11-C12-C13-C14 63°; C11 on C12 axial; C13 on C12 equatorial; C20 on C19 equatorial, 0.00
- 2: C1-C2-C3-N4 -66°; C2-C3-N4-H29 -49°; C8-C9-C10-C11 -113°; C10-C11-C12-C13 -59°; C11-C12-C13-C14 -54°, 23.05
- 3: C1-C2-C3-N4 45°; C2-C3-N4-H29 56°; C8-C9-C10-C11 -118°; C10-C11-C12-C13 60°; C11-C12-C13-C14 48°, 23.44
- 4: C1-C2-C3-N4 -64°; C2-C3-N4-H29 53°; C8-C9-C10-C11 -142°; C10-C11-C12-C13 31°; C11-C12-C13-C14 63°, 29.61
- 5: C1-C2-C3-N4 -171°; C2-C3-N4-H29 58°; C8-C9-C10-C11 -110°; C10-C11-C12-C13 -68°; C11-C12-C13-C14 -46°, 31.10

N[C@@H](CO)C(=O)NCCc1ccccc1:

- 1: H16-N1-C2-C3 73°; N1-C2-C3-O4 -171°; C2-C3-O4-H21 -54°; N1-C2-C5-O6 -159°; C2-C5-N7-C8 -164°; hydrogen bond O4-H···O6 1.93 Å; hydrogen bond N7-H···N1 2.12 Å, 0.00
- 2: H16-N1-C2-C3 34°; N1-C2-C3-O4 -172°; C2-C3-O4-H21 -44°; N1-C2-C5-O6 175°; C2-C5-N7-C8 -165°; hydrogen bond O4-H···O6 1.97 Å; hydrogen bond N7-H···N1 2.12 Å, 4.60
- 3: H16-N1-C2-C3 -89°; N1-C2-C3-O4 -56°; C2-C3-O4-H21 44°; N1-C2-C5-O6 -23°; C2-C5-N7-C8 173°; hydrogen bond O4-H···N1 2.21 Å, 7.96
- 4: H16-N1-C2-C3 156°; N1-C2-C3-O4 -55°; C2-C3-O4-H21 44°; N1-C2-C5-O6 -23°; C2-C5-N7-C8 -178°; hydrogen bond O4-H···N1 2.20 Å, 10.19
- 5: H16-N1-C2-C3 -167°; N1-C2-C3-O4 58°; C2-C3-O4-H21 56°; N1-C2-C5-O6 -85°; C2-C5-N7-C8 -172°; hydrogen bond O4-H···O6 1.97 Å, 11.06